Enthalpies of isomers (computed, gas phase, 298.15 K)

C8H7NO4S (±0.03 eV):

isomer: relative enthalpy (eV)
O=C1OC[C@@H]([N+](=O)[O-])[C@@H]1c1cccs1: 2.418
CS(=O)(=O)C(=O)C(=O)c1ccncc1: 1.169
N#Cc1ccc(COS(=O)(=O)O)cc1: 0.000
O=C(OCS)c1cccc([N+](=O)[O-])c1: 2.098
O=C1OC[C@@H](c2cccs2)[C@@H]1[N+](=O)[O-]: 2.479
C=C[C@@H]1Oc2snc(O)c2[C@H]1C(=O)O: 0.494
O=C(OC[N+](=O)[O-])c1cccc(S)c1: 2.137
O=C(CCC(=O)[N+](=O)[O-])c1cccs1: 2.647

C6H14N2O (±0.008 eV):

CO/C(C)=N/CN(C)C: 0.000
CO/C(C)=N\CN(C)C: 0.182

C15H17NO (±0.012 eV):

CC(C)(C)[C@@H](C=O)/C=C/c1ccc(C#N)cc1: 0.000
CC(C)(C)[C@@H](C=O)/C=C\c1ccc(C#N)cc1: 0.062

C11H23NSi (±0.02 eV):

CN(C)[C@@H]1CCC=C[C@H]1[Si](C)(C)C: 0.000
CN(/C=C/[Si](C)(C)C)CC1CCC1: 0.671
C=C[C@@H](N/C=C/[Si](C)(C)C)C(C)C: 0.219
CN(C)[C@@H]1C=CCC[C@H]1[Si](C)(C)C: 0.049

C15H24N2O3 (±0.04 eV):

CC(=O)N[C@@H]1C[C@@H](C#N)C[C@H](C)[C@]2(CO)COCC[C@@H]12: 1.262
CC(C)OC(=O)[C@@]12CCC[C@@H]1N[C@@H]1CCC[C@@]12C(N)=O: 0.000
C=C[C@@H]1C[C@@H]1CC(=O)N1C[C@@H](O)[C@@H]2CCCC[C@@]21NO: 3.581
CN(c1ccc(C(C)(C)C)cc1O)[C@@H](/C=N/O)CCO: 3.120
C#CN1CO[C@@]2([C@H](O)C3CCCC3)CNCCCO[C@@H]12: 4.493

C11H12OS (±0.01 eV):

S/C=C(\Oc1ccccc1)C1CC1: 0.000
S/C=C(/Oc1ccccc1)C1CC1: 0.070

C8H7ClFNO (±0.01 eV):

O/N=C(\CCl)c1ccc(F)cc1: 0.000
O/N=C(/CCl)c1ccc(F)cc1: 0.054

C11H14F3N3O4S3 (±0.015 eV):

CO[C@@]12CCS[C@@H]1[C@@H](S(=O)(=O)N[C@H](c1cnno1)C(F)(F)F)SC2: 0.000
CO[C@@]12CCS[C@H]1[C@@H](S(=O)(=O)N[C@@H](c1cnno1)C(F)(F)F)SC2: 0.473
CO[C@@]12CCS[C@@H]1[C@H](S(=O)(=O)N[C@@H](c1cnno1)C(F)(F)F)SC2: 0.133
CO[C@@]12CCS[C@@H]1[C@H](S(=O)(=O)N[C@H](c1cnno1)C(F)(F)F)SC2: 0.151